**Isomers (computed, isolated molecules, 298.15 K)**

**C11H11NO3S (±0.03 eV)**

isomer,relative enthalpy (eV)
CS(=O)(=O)COc1cccc2ccncc12,0.580
CC(=O)CCC(=S)c1ccc([N+](=O)[O-])cc1,2.794
CS(=O)(=O)c1nc(Cc2ccccc2)co1,0.935
C[S@@](=O)C[C@@H](C(=O)O)c1ccc(C#N)cc1,0.114
CS(=O)(=O)c1ccc2ccc(CO)nc2c1,0.000
C=CCC(=O)SCc1ccc([N+](=O)[O-])cc1,2.890
C=C[C@@H](O)S/C=C/c1ccc([N+](=O)[O-])cc1,3.684
C[S@@](=O)[C@@H](O)C(=O)Cc1ccc(C#N)cc1,0.824

**C12H19F3O3 (±0.012 eV)**

isomer,relative enthalpy (eV)
CO[C@@H]1CC[C@@H](C)[C@](OC)(C(C)=O)[C@H]1C(F)(F)F,0.039
CO[C@@H]1CC[C@@H](C)[C@@](OC)(C(C)=O)[C@@H]1C(F)(F)F,0.089
CO[C@@H]1CC[C@H](C)[C@@](OC)(C(C)=O)[C@@H]1C(F)(F)F,0.065
CO[C@@H]1CC[C@@H](C)[C@@](OC)(C(C)=O)[C@H]1C(F)(F)F,0.000

**C6H13NS (±0.008 eV)**

isomer,relative enthalpy (eV)
CC[C@@H]1C[C@@H](N)CS1,0.000
CC[C@@H]1C[C@H](N)CS1,0.022

**C14H23BN4O4 (±0.014 eV)**

isomer,relative enthalpy (eV)
O=C(Nc1nc(B(O)O)c[nH]1)N1CC[C@@H]2[C@H](CO)CCC[C@@H]2C1,0.000
O=C(Nc1nc(B(O)O)c[nH]1)N1CC[C@@H]2[C@H](CCC[C@@H]2CO)C1,0.022
O=C(Nc1nc(B(O)O)c[nH]1)N1CC[C@@H]2[C@@H](CO)CCC[C@H]2C1,0.058
O=C(Nc1nc(B(O)O)c[nH]1)N1CC[C@H]2[C@H](CCC[C@@H]2CO)C1,0.183

**C10H8BrNO (±0.02 eV)**

isomer,relative enthalpy (eV)
N#Cc1ccc([C@@H](C=O)CBr)cc1,0.000
Nc1ccc(-c2ccc(Br)o2)cc1,0.047

**C12H20F2N2O5S (±0.014 eV)**

isomer,relative enthalpy (eV)
NS(=O)(=O)C(F)(F)[C@@]12C[C@@H](CCO)CCO[C@@H]1[C@@H](/C=N\O)C2,0.011
NS(=O)(=O)C(F)(F)[C@@]12C[C@@H](CCO)CCO[C@H]1[C@@H](/C=N/O)C2,0.491
NS(=O)(=O)C(F)(F)[C@@]12C[C@@H](CCO)CCO[C@H]1[C@H](/C=N\O)C2,0.290
NS(=O)(=O)C(F)(F)[C@@]12C[C@@H](CCO)CCO[C@@H]1[C@@H](/C=N/O)C2,0.000

**C12H15ClN2 (±0.011 eV)**

isomer,relative enthalpy (eV)
C=C[C@@H](CN)N/C=C/c1ccc(Cl)cc1,0.000
C=C[C@@H](CN)N/C=C\c1ccc(Cl)cc1,0.042

**C9H14OS (±0.009 eV)**

isomer,relative enthalpy (eV)
C=C[C@@H](S/C=C/CO)C(=C)C,0.003
C=C[C@@H](S/C=C\CO)C(=C)C,0.000